Calculated effects of one substituent (isolated molecules, 298.15 K, ±2 kJ/mol):

**Bond dissociation enthalpy**

{"substituent": "nitro", "molecule": "CSCC(=O)c1cccc([N+](=O)[O-])c1", "product": "CS[CH]C(=O)c1cccc([N+](=O)[O-])c1 + [H]", "bond_dissociation_enthalpy_kj_per_mol": 348}
{"substituent": "cyano", "molecule": "CSCC(=O)c1cccc(C#N)c1", "product": "CS[CH]C(=O)c1cccc(C#N)c1 + [H]", "bond_dissociation_enthalpy_kj_per_mol": 349}
{"substituent": "acetyl", "molecule": "CSCC(=O)c1cccc(C(C)=O)c1", "product": "CS[CH]C(=O)c1cccc(C(C)=O)c1 + [H]", "bond_dissociation_enthalpy_kj_per_mol": 350}
{"substituent": "trifluoromethyl", "molecule": "CSCC(=O)c1cccc(C(F)(F)F)c1", "product": "CS[CH]C(=O)c1cccc(C(F)(F)F)c1 + [H]", "bond_dissociation_enthalpy_kj_per_mol": 350}
{"substituent": "acetamido", "molecule": "CSCC(=O)c1cccc(NC(C)=O)c1", "product": "CS[CH]C(=O)c1cccc(NC(C)=O)c1 + [H]", "bond_dissociation_enthalpy_kj_per_mol": 350}
{"substituent": "formyl", "molecule": "CSCC(=O)c1cccc(C=O)c1", "product": "CS[CH]C(=O)c1cccc(C=O)c1 + [H]", "bond_dissociation_enthalpy_kj_per_mol": 350}
{"substituent": "chloro", "molecule": "CSCC(=O)c1cccc(Cl)c1", "product": "CS[CH]C(=O)c1cccc(Cl)c1 + [H]", "bond_dissociation_enthalpy_kj_per_mol": 350}
{"substituent": "carboxy", "molecule": "CSCC(=O)c1cccc(C(=O)O)c1", "product": "CS[CH]C(=O)c1cccc(C(=O)O)c1 + [H]", "bond_dissociation_enthalpy_kj_per_mol": 351}
{"substituent": "hydroxy", "molecule": "CSCC(=O)c1cccc(O)c1", "product": "CS[CH]C(=O)c1cccc(O)c1 + [H]", "bond_dissociation_enthalpy_kj_per_mol": 351}
{"substituent": "methoxycarbonyl", "molecule": "COC(=O)c1cccc(C(=O)CSC)c1", "product": "COC(=O)c1cccc(C(=O)[CH]SC)c1 + [H]", "bond_dissociation_enthalpy_kj_per_mol": 351}
{"substituent": "fluoro", "molecule": "CSCC(=O)c1cccc(F)c1", "product": "CS[CH]C(=O)c1cccc(F)c1 + [H]", "bond_dissociation_enthalpy_kj_per_mol": 351}
{"substituent": "methoxy", "molecule": "COc1cccc(C(=O)CSC)c1", "product": "COc1cccc(C(=O)[CH]SC)c1 + [H]", "bond_dissociation_enthalpy_kj_per_mol": 351}
{"substituent": "bromo", "molecule": "CSCC(=O)c1cccc(Br)c1", "product": "CS[CH]C(=O)c1cccc(Br)c1 + [H]", "bond_dissociation_enthalpy_kj_per_mol": 351}
{"substituent": "methylsulfonyl", "molecule": "CSCC(=O)c1cccc(S(C)(=O)=O)c1", "product": "CS[CH]C(=O)c1cccc(S(C)(=O)=O)c1 + [H]", "bond_dissociation_enthalpy_kj_per_mol": 351}
{"substituent": "amino", "molecule": "CSCC(=O)c1cccc(N)c1", "product": "CS[CH]C(=O)c1cccc(N)c1 + [H]", "bond_dissociation_enthalpy_kj_per_mol": 351}
{"substituent": "ethynyl", "molecule": "C#Cc1cccc(C(=O)CSC)c1", "product": "C#Cc1cccc(C(=O)[CH]SC)c1 + [H]", "bond_dissociation_enthalpy_kj_per_mol": 351}
{"substituent": "mercapto", "molecule": "CSCC(=O)c1cccc(S)c1", "product": "CS[CH]C(=O)c1cccc(S)c1 + [H]", "bond_dissociation_enthalpy_kj_per_mol": 351}
{"substituent": "acetoxy", "molecule": "CSCC(=O)c1cccc(OC(C)=O)c1", "product": "CS[CH]C(=O)c1cccc(OC(C)=O)c1 + [H]", "bond_dissociation_enthalpy_kj_per_mol": 352}
{"substituent": "methyl", "molecule": "CSCC(=O)c1cccc(C)c1", "product": "CS[CH]C(=O)c1cccc(C)c1 + [H]", "bond_dissociation_enthalpy_kj_per_mol": 352}
{"substituent": "cyclopropyl", "molecule": "CSCC(=O)c1cccc(C2CC2)c1", "product": "CS[CH]C(=O)c1cccc(C2CC2)c1 + [H]", "bond_dissociation_enthalpy_kj_per_mol": 352}
{"substituent": "H", "molecule": "CSCC(=O)c1ccccc1", "product": "CS[CH]C(=O)c1ccccc1 + [H]", "bond_dissociation_enthalpy_kj_per_mol": 352}
{"substituent": "dimethylamino", "molecule": "CSCC(=O)c1cccc(N(C)C)c1", "product": "CS[CH]C(=O)c1cccc(N(C)C)c1 + [H]", "bond_dissociation_enthalpy_kj_per_mol": 352}
{"substituent": "carbamoyl", "molecule": "CSCC(=O)c1cccc(C(N)=O)c1", "product": "CS[CH]C(=O)c1cccc(C(N)=O)c1 + [H]", "bond_dissociation_enthalpy_kj_per_mol": 352}
{"substituent": "tert-butyl", "molecule": "CSCC(=O)c1cccc(C(C)(C)C)c1", "product": "CS[CH]C(=O)c1cccc(C(C)(C)C)c1 + [H]", "bond_dissociation_enthalpy_kj_per_mol": 352}
{"substituent": "isopropyl", "molecule": "CSCC(=O)c1cccc(C(C)C)c1", "product": "CS[CH]C(=O)c1cccc(C(C)C)c1 + [H]", "bond_dissociation_enthalpy_kj_per_mol": 352}
{"substituent": "ethyl", "molecule": "CCc1cccc(C(=O)CSC)c1", "product": "CCc1cccc(C(=O)[CH]SC)c1 + [H]", "bond_dissociation_enthalpy_kj_per_mol": 353}
{"substituent": "vinyl", "molecule": "C=Cc1cccc(C(=O)CSC)c1", "product": "C=Cc1cccc(C(=O)[CH]SC)c1 + [H]", "bond_dissociation_enthalpy_kj_per_mol": 353}
{"substituent": "benzyl", "molecule": "CSCC(=O)c1cccc(Cc2ccccc2)c1", "product": "CS[CH]C(=O)c1cccc(Cc2ccccc2)c1 + [H]", "bond_dissociation_enthalpy_kj_per_mol": 353}
{"substituent": "hydroxymethyl", "molecule": "CSCC(=O)c1cccc(CO)c1", "product": "CS[CH]C(=O)c1cccc(CO)c1 + [H]", "bond_dissociation_enthalpy_kj_per_mol": 353}
{"substituent": "phenyl", "molecule": "CSCC(=O)c1cccc(-c2ccccc2)c1", "product": "CS[CH]C(=O)c1cccc(-c2ccccc2)c1 + [H]", "bond_dissociation_enthalpy_kj_per_mol": 353}
{"substituent": "aminomethyl", "molecule": "CSCC(=O)c1cccc(CN)c1", "product": "CS[CH]C(=O)c1cccc(CN)c1 + [H]", "bond_dissociation_enthalpy_kj_per_mol": 354}
{"substituent": "methylthio", "molecule": "CSCC(=O)c1cccc(SC)c1", "product": "CS[CH]C(=O)c1cccc(SC)c1 + [H]", "bond_dissociation_enthalpy_kj_per_mol": 359}

{"substituent": "carboxy", "molecule": "O=C(O)CCC(=O)C(=O)O", "product": "[CH2]C(=O)O + [CH2]C(=O)C(=O)O", "bond_dissociation_enthalpy_kj_per_mol": 334}
{"substituent": "H", "molecule": "O=CCCC(=O)O", "product": "[CH2]C=O + [CH2]C(=O)O", "bond_dissociation_enthalpy_kj_per_mol": 336}
{"substituent": "2-hydroxyethyl", "molecule": "O=C(O)CCC(=O)CCO", "product": "[CH2]C(=O)O + [CH2]C(=O)CCO", "bond_dissociation_enthalpy_kj_per_mol": 339}
{"substituent": "methylthio", "molecule": "CSC(=O)CCC(=O)O", "product": "[CH2]C(=O)SC + [CH2]C(=O)O", "bond_dissociation_enthalpy_kj_per_mol": 343}
{"substituent": "4-chlorophenyl", "molecule": "O=C(O)CCC(=O)c1ccc(Cl)cc1", "product": "[CH2]C(=O)O + [CH2]C(=O)c1ccc(Cl)cc1", "bond_dissociation_enthalpy_kj_per_mol": 343}
{"substituent": "methyl", "molecule": "CC(=O)CCC(=O)O", "product": "[CH2]C(C)=O + [CH2]C(=O)O", "bond_dissociation_enthalpy_kj_per_mol": 344}
{"substituent": "benzyl", "molecule": "O=C(O)CCC(=O)Cc1ccccc1", "product": "[CH2]C(=O)O + [CH2]C(=O)Cc1ccccc1", "bond_dissociation_enthalpy_kj_per_mol": 344}
{"substituent": "chloro", "molecule": "O=C(O)CCC(=O)Cl", "product": "[CH2]C(=O)O + [CH2]C(=O)Cl", "bond_dissociation_enthalpy_kj_per_mol": 345}
{"substituent": "methoxy", "molecule": "COC(=O)CCC(=O)O", "product": "[CH2]C(=O)OC + [CH2]C(=O)O", "bond_dissociation_enthalpy_kj_per_mol": 350}
{"substituent": "amino", "molecule": "NC(=O)CCC(=O)O", "product": "[CH2]C(N)=O + [CH2]C(=O)O", "bond_dissociation_enthalpy_kj_per_mol": 352}
{"substituent": "dimethylamino", "molecule": "CN(C)C(=O)CCC(=O)O", "product": "[CH2]C(=O)N(C)C + [CH2]C(=O)O", "bond_dissociation_enthalpy_kj_per_mol": 354}

**Imine formation with methylamine with CN**

{"substituent": "carbamoyl", "molecule": "COC(O)C(=O)CC(N)=O", "product": "CN=C(CC(N)=O)C(O)OC + O", "reaction_enthalpy_kj_per_mol": -14}
{"substituent": "2-thienyl", "molecule": "COC(O)C(=O)Cc1cccs1", "product": "CN=C(Cc1cccs1)C(O)OC + O", "reaction_enthalpy_kj_per_mol": -12}
{"substituent": "H", "molecule": "COC(O)C(C)=O", "product": "CN=C(C)C(O)OC + O", "reaction_enthalpy_kj_per_mol": -12}
{"substituent": "tert-butyl", "molecule": "COC(O)C(=O)CC(C)(C)C", "product": "CN=C(CC(C)(C)C)C(O)OC + O", "reaction_enthalpy_kj_per_mol": -9}
{"substituent": "isopropyl", "molecule": "COC(O)C(=O)CC(C)C", "product": "CN=C(CC(C)C)C(O)OC + O", "reaction_enthalpy_kj_per_mol": -9}
{"substituent": "hydroxy", "molecule": "COC(O)C(=O)CO", "product": "CN=C(CO)C(O)OC + O", "reaction_enthalpy_kj_per_mol": -8}
{"substituent": "dihydroxyboryl", "molecule": "COC(O)C(=O)CB(O)O", "product": "CN=C(CB(O)O)C(O)OC + O", "reaction_enthalpy_kj_per_mol": 1}